Calculated electron affinities of radicals (isolated molecules, 298.15 K, from a machine-learned potential, ±0.02 eV)

{"radical": "CC(=O)C(C)(C)[CH]C#N", "anion": "CC(=O)C(C)(C)[CH-]C#N", "electron_affinity_ev": 2.006}
{"radical": "[CH2]C(=O)C(C)(C)CBr", "anion": "[CH2-]C(=O)C(C)(C)CBr", "electron_affinity_ev": 2.239}
{"radical": "[CH2]C(=O)C(C)(C)CC#N", "anion": "[CH2-]C(=O)C(C)(C)CC#N", "electron_affinity_ev": 2.409}